**Calculated proton affinities (isolated molecules, 298.15 K, ±0.5 kcal/mol)**

**N#CCC1CN=NN1**

ion formed	atom	proton affinity (kcal/mol)
[NH+]#CCC1CN=NN1	N	185.6

**NC(=O)N1CCN=N1**

ion formed	atom	proton affinity (kcal/mol)
NC(=[OH+])N1CCN=N1	O	208.7

**NC1CN=NN1**

ion formed	atom	proton affinity (kcal/mol)
[NH3+]C1CN=NN1	N	206.7